**Bond strengths of C#CC=C=CC(F)(F)F, computed (isolated molecules, 298.15 K, ±0.5 kcal/mol)**

bond,radicals formed,bond dissociation enthalpy (kcal/mol)
C-C,[CH]=C=CC#C + F[C](F)F,81.0
C-H,C#C[C]=C=CC(F)(F)F + hydrogen atom ([H]),83.9
C-H,C#CC=C=[C]C(F)(F)F + hydrogen atom ([H]),89.7
C-C,[C]#C + [CH]=C=CC(F)(F)F,115.5
C-F,C#CC=C=C[C](F)F + fluorine atom ([F]),118.8
C-H,[C]#CC=C=CC(F)(F)F + hydrogen atom ([H]),132.2